## Bond strengths (calculated, isolated molecules, 298.15 K, ±0.5 kcal/mol)

### O=CC1C2CC12

bond	radicals formed	bond dissociation enthalpy (kcal/mol)
C-C	formyl radical, [CH]=O + [CH]1C2CC12	85.2
C-H	O=[C]C1C2CC12 + hydrogen atom, [H]	89.7
C-H	O=C[C]1C2CC12 + hydrogen atom, [H]	93.8
C-H	O=CC1C2[CH]C21 + hydrogen atom, [H]	100.3
C-H	O=CC1[C]2CC21 + hydrogen atom, [H]	114.6

### O=[N+]([O-])C1C2C(Cl)C21

bond	radicals formed	bond dissociation enthalpy (kcal/mol)
C-N	O=[N+][O-] + ClC1C2[CH]C12	58.6
C-Cl	O=[N+]([O-])C1C2[CH]C21 + chlorine atom, [Cl]	83.6
C-H	O=[N+]([O-])C1C2[C](Cl)C21 + hydrogen atom, [H]	99.7
C-H	O=[N+]([O-])[C]1C2C(Cl)C12 + hydrogen atom, [H]	100.4
C-H	O=[N+]([O-])C1[C]2C(Cl)C21 + hydrogen atom, [H]	110.9

### O=[N+]([O-])c1ccc(C2C3CC32)cc1

bond	radicals formed	bond dissociation enthalpy (kcal/mol)
C-N	O=[N+][O-] + [c]1ccc(C2C3CC32)cc1	74.4
C-H	O=[N+]([O-])c1ccc([C]2C3CC23)cc1 + hydrogen atom, [H]	90.9
C-H	O=[N+]([O-])c1ccc(C2C3[CH]C32)cc1 + hydrogen atom, [H]	101.6
C-C	O=[N+]([O-])c1cc[c]cc1 + [CH]1C2CC12	106.2
C-H	O=[N+]([O-])c1ccc(C2[C]3CC32)cc1 + hydrogen atom, [H]	113.4
C-H	O=[N+]([O-])c1c[c]c(C2C3CC32)cc1 + hydrogen atom, [H]	113.7
C-H	O=[N+]([O-])c1[c]cc(C2C3CC32)cc1 + hydrogen atom, [H]	115.3